Bonds broken and formed, computed (isolated molecules, 298.15 K, bond dissociation enthalpies in kJ/mol, from a machine-learned potential, ±2 kJ/mol)

C#CCOS(C)(=O)=O + methane, C -> dimethyl sulfone, CS(C)(=O)=O + hydroxymethylacetylene, C#CCO; broken S-O in C#CCOS(C)(=O)=O 336, C-H in methane, C 438; formed S-C in dimethyl sulfone, CS(C)(=O)=O 302, O-H in hydroxymethylacetylene, C#CCO 445; ΔH 774 - 747 = 27 kJ/mol